## Proton affinities (calculated, isolated molecules, 298.15 K, ±2 kJ/mol)

### CC(=O)ONCCN

ion formed	atom	proton affinity (kJ/mol)
CC(=O)ONCC[NH3+]	N	965
CC(=O)O[NH2+]CCN	N	928

### O=[N+]([O-])CNCc1ccccc1

ion formed	atom	proton affinity (kJ/mol)
O=[N+]([O-])C[NH2+]Cc1ccccc1	N	871

### C=CCSCSC

ion formed	atom	proton affinity (kJ/mol)
C=CCSC[SH+]C	S	851
C=CC[SH+]CSC	S	850

### CS(=O)(=O)c1ccc(C2CC2)[nH]1

ion formed	atom	proton affinity (kJ/mol)
CS(=O)(=[OH+])c1ccc(C2CC2)[nH]1	O	844

### Fc1c[nH]c(C2CC2)n1

ion formed	atom	proton affinity (kJ/mol)
Fc1c[nH]c(C2CC2)[nH+]1	N	928

### NCc1nc(C2CC2)cs1

ion formed	atom	proton affinity (kJ/mol)
NCc1[nH+]c(C2CC2)cs1	N	960
[NH3+]Cc1nc(C2CC2)cs1	N	930

### OCCc1ncc[nH]1

ion formed	atom	proton affinity (kJ/mol)
OCCc1[nH]cc[nH+]1	N	980